# Calculated geometry (gas phase, Å, at the energy minimum)

22
C7H14O
H -0.16 -2.33 -2.19
H -1.67 -0.50 -0.25
C -0.75 1.44 -0.47
H -0.51 -2.74 -0.50
H -1.93 1.51 1.83
C 0.92 -0.68 0.67
C 0.21 -2.25 -1.16
C 0.39 -0.80 -0.76
H 1.86 1.25 0.48
H 1.12 -0.33 -1.43
H 1.43 0.83 2.13
H -1.70 1.97 -0.53
H -0.06 1.94 -1.15
C -0.92 -0.02 -0.88
H 1.15 -2.80 -1.10
H 0.22 -1.18 1.34
H 1.88 -1.21 0.75
C 1.10 0.77 1.09
O -1.10 1.04 1.91
H 0.01 2.61 1.17
H -1.29 -0.07 -1.91
C -0.19 1.56 0.95

Structure: C[C@@H]1CC[C@H](O)CC1